# Vibrations of NCc1cccc(OCC(N)=O)c1, C9H12N2O2, computed (gas phase, harmonic)

Frequencies (harmonic, cm-1): 30, 39, 54, 92, 130, 155, 208, 238, 272, 275, 280, 360, 418, 456, 514, 538, 544, 554, 607, 618, 679, 704, 752, 794, 850, 888, 900, 904, 952, 986, 1014, 1020, 1045, 1067, 1090, 1107, 1115, 1177, 1178, 1200, 1262, 1287, 1295, 1338, 1353, 1374, 1420, 1427, 1481, 1495, 1514, 1530, 1612, 1646, 1651, 1660, 1776, 3000, 3042, 3057, 3094, 3179, 3194, 3208, 3223, 3505, 3595, 3610, 3753
Zero-point energy: 129.2 kcal/mol
Entropy at 298.15 K (vibrations below 60 cm^-1 counted as 60): 473.7 J/(mol K)
Rotational constants (GHz): 1.400, 0.406, 0.319